Bond lengths and angles (computed, isolated molecules, atoms numbered as in the SMILES, hydrogens last):

O=C(C[C@H]1NCCCC[C@@H]1Br)c1cnncn1

bond: length (Å)
- O1=C2: 1.213
- C2-C3: 1.504
- C3-C4: 1.519
- C4-N5: 1.461
- N5-C6: 1.466
- C6-C7: 1.520
- C7-C8: 1.527
- C8-C9: 1.529
- C9-C10: 1.520
- C10-Br11: 1.970
- C2-C12: 1.507
- C12:C13: 1.398
- C13:N14: 1.327
- N14:N15: 1.334
- N15:C16: 1.328
- C16:N17: 1.338
- C10-C4: 1.532
- N17:C12: 1.323

angle: value (degrees)
- O1-C2-C3: 123.8
- O1-C2-C12: 118.9
- C3-C2-C12: 117.3
- C2-C3-C4: 113.0
- C3-C4-N5: 110.7
- C3-C4-C10: 109.9
- N5-C4-C10: 109.7
- C4-N5-C6: 112.6
- N5-C6-C7: 113.1
- C6-C7-C8: 115.0
- C7-C8-C9: 112.7
- C8-C9-C10: 115.2
- C9-C10-Br11: 109.6
- C9-C10-C4: 115.6

O=C(CC1NCCN1)[C@H]1CC[C@H]2CNCO[C@@H]21

bond: length (Å)
- O1=C2: 1.214
- C2-C3: 1.508
- C3-C4: 1.508
- C4-N5: 1.466
- N5-C6: 1.468
- C6-C7: 1.549
- C7-N8: 1.471
- C2-C9: 1.515
- C9-C10: 1.546
- C10-C11: 1.550
- C11-C12: 1.520
- C12-C13: 1.518
- C13-N14: 1.467
- N14-C15: 1.434
- C15-O16: 1.436
- O16-C17: 1.408
- N8-C4: 1.452
- C17-C9: 1.531
- C17-C12: 1.520

angle: value (degrees)
- O1-C2-C3: 122.2
- O1-C2-C9: 122.0
- C3-C2-C9: 115.7
- C2-C3-C4: 113.3
- C3-C4-N5: 111.9
- C3-C4-N8: 111.8
- N5-C4-N8: 104.1
- C4-N5-C6: 105.0
- N5-C6-C7: 103.4
- C6-C7-N8: 106.3
- C7-N8-C4: 103.6
- C2-C9-C10: 114.9
- C2-C9-C17: 110.8
- C10-C9-C17: 103.2

O=C(CC1NCCN1)[C@H]1CC[C@@H]2CNCO[C@@H]21

bond: length (Å)
- O1=C2: 1.214
- C2-C3: 1.513
- C3-C4: 1.519
- C4-N5: 1.467
- N5-C6: 1.470
- C6-C7: 1.550
- C7-N8: 1.470
- C2-C9: 1.517
- C9-C10: 1.539
- C10-C11: 1.547
- C11-C12: 1.537
- C12-C13: 1.527
- C13-N14: 1.458
- N14-C15: 1.430
- C15-O16: 1.431
- O16-C17: 1.419
- N8-C4: 1.450
- C17-C9: 1.534
- C17-C12: 1.536

angle: value (degrees)
- O1-C2-C3: 120.4
- O1-C2-C9: 120.3
- C3-C2-C9: 119.3
- C2-C3-C4: 109.5
- C3-C4-N5: 111.9
- C3-C4-N8: 112.4
- N5-C4-N8: 104.2
- C4-N5-C6: 105.1
- N5-C6-C7: 103.3
- C6-C7-N8: 106.3
- C7-N8-C4: 103.3
- C2-C9-C10: 110.9
- C2-C9-C17: 112.4
- C10-C9-C17: 101.5

O=C(C[C@H]1O[C@H](O)C[C@@H]1N[C@H]1S[C@@H]1O)[C@@H]1CCOS1

bond: length (Å)
- O1=C2: 1.213
- C2-C3: 1.514
- C3-C4: 1.522
- C4-O5: 1.443
- O5-C6: 1.404
- C6-O7: 1.413
- C6-C8: 1.512
- C8-C9: 1.529
- C9-N10: 1.457
- N10-C11: 1.389
- C11-S12: 1.931
- S12-C13: 1.821
- C13-O14: 1.386
- C2-C15: 1.515
- C15-C16: 1.530
- C16-C17: 1.542
- C17-O18: 1.436
- O18-S19: 1.655
- C9-C4: 1.553
- C13-C11: 1.458
- S19-C15: 1.814

angle: value (degrees)
- O1-C2-C3: 121.5
- O1-C2-C15: 121.6
- C3-C2-C15: 116.9
- C2-C3-C4: 110.1
- C3-C4-O5: 107.6
- C3-C4-C9: 115.9
- O5-C4-C9: 106.2
- C4-O5-C6: 108.0
- O5-C6-O7: 111.3
- O5-C6-C8: 104.7
- O7-C6-C8: 107.5
- C6-C8-C9: 102.2
- C8-C9-N10: 110.9
- C8-C9-C4: 103.2

O=C(C/C=C/[C@H]1SC[C@H]2CSCS[C@H]21)c1cc[nH]n1

bond: length (Å)
- O1=C2: 1.214
- C2-C3: 1.516
- C3-C4: 1.503
- C4=C5: 1.334
- C5-C6: 1.490
- C6-S7: 1.838
- S7-C8: 1.820
- C8-C9: 1.523
- C9-C10: 1.526
- C10-S11: 1.805
- S11-C12: 1.799
- C12-S13: 1.801
- S13-C14: 1.820
- C2-C15: 1.478
- C15:C16: 1.411
- C16:C17: 1.372
- C17:N18: 1.357
- N18:N19: 1.333
- C14-C6: 1.534
- N19:C15: 1.335
- C14-C9: 1.531

angle: value (degrees)
- O1-C2-C3: 122.4
- O1-C2-C15: 120.5
- C3-C2-C15: 117.0
- C2-C3-C4: 108.6
- C3-C4-C5: 123.5
- C4-C5-C6: 123.0
- C5-C6-S7: 110.7
- C5-C6-C14: 116.1
- S7-C6-C14: 105.2
- C6-S7-C8: 94.4
- S7-C8-C9: 105.6
- C8-C9-C10: 114.8
- C8-C9-C14: 106.5
- C10-C9-C14: 115.9

O=C(C/C=C/[C@H]1SC[C@@H]2CSCS[C@@H]21)c1cc[nH]n1

bond: length (Å)
- O1=C2: 1.214
- C2-C3: 1.515
- C3-C4: 1.492
- C4=C5: 1.332
- C5-C6: 1.489
- C6-S7: 1.835
- S7-C8: 1.828
- C8-C9: 1.528
- C9-C10: 1.526
- C10-S11: 1.804
- S11-C12: 1.799
- C12-S13: 1.800
- S13-C14: 1.807
- C2-C15: 1.478
- C15:C16: 1.411
- C16:C17: 1.372
- C17:N18: 1.357
- N18:N19: 1.335
- C14-C6: 1.533
- N19:C15: 1.335
- C14-C9: 1.533

angle: value (degrees)
- O1-C2-C3: 122.8
- O1-C2-C15: 120.1
- C3-C2-C15: 117.1
- C2-C3-C4: 112.4
- C3-C4-C5: 123.9
- C4-C5-C6: 123.2
- C5-C6-S7: 110.9
- C5-C6-C14: 113.7
- S7-C6-C14: 104.1
- C6-S7-C8: 94.6
- S7-C8-C9: 106.6
- C8-C9-C10: 110.2
- C8-C9-C14: 104.1
- C10-C9-C14: 113.7